**Electron affinities of radicals (computed, gas phase, 298.15 K, ±2 kJ/mol)**

radical: anion, electron affinity (kJ/mol)
CS(=O)COC(=O)[CH]N: CS(=O)COC(=O)[CH-]N, 159.3
CS(=O)COC(=O)C[NH]: CS(=O)COC(=O)C[NH-], 174.2
CS(=O)[CH]OC(=O)CN: CS(=O)[CH-]OC(=O)CN, 194.9
[CH2]S(=O)CC(=O)OCCF: [CH2-]S(=O)CC(=O)OCCF, 205.9
[CH2]S(=O)CC(=O)OCC1CO1: [CH2-]S(=O)CC(=O)OCC1CO1, 210.2
[CH2]S(=O)COC(=O)CN: [CH2-]S(=O)COC(=O)CN, 216.6
CS(=O)[CH]C(=O)OCCF: CS(=O)[CH-]C(=O)OCCF, 264.4
CS(=O)[CH]C(=O)OCC1CO1: CS(=O)[CH-]C(=O)OCC1CO1, 270.7